**Enthalpies of isomers, calculated (gas phase, 298.15 K, from a machine-learned potential, ±0.014 eV)**

C14H16N4O5S:

| isomer | ΔH relative to the lowest isomer listed (eV) |
| --- | --- |
| N[C@@]1(Sc2cocn2)CN[C@@H]([C@H](O)c2ccccc2[N+](=O)[O-])OC1 | 0.000 |
| N[C@@]1(Sc2cocn2)CN[C@@H]([C@@H](O)c2ccccc2[N+](=O)[O-])OC1 | 0.173 |

C8H5NS:

| isomer | ΔH relative to the lowest isomer listed (eV) |
| --- | --- |
| N#Cc1ccc(C=S)cc1 | 0.000 |
| CC#Cc1ccc(C#N)s1 | 1.226 |
| N#CC=C=Cc1cccs1 | 1.400 |
| C#Cc1ccc(CC#N)s1 | 1.483 |
| N#CC#CCc1cccs1 | 1.525 |
| C#CCc1ccc(C#N)s1 | 1.541 |
| N#C[C@@H]1C=C1c1cccs1 | 1.998 |
| N#CC1=C[C@@H]1c1cccs1 | 2.294 |

C17H23NS:

| isomer | ΔH relative to the lowest isomer listed (eV) |
| --- | --- |
| CN(c1cccc2c1CC2)[C@@H]1CC[C@@H]2CSCC[C@H]21 | 0.000 |
| CN(c1cccc2c1CC2)[C@@H]1CC[C@H]2CSCC[C@@H]21 | 0.084 |
| CN(c1cccc2c1CC2)[C@@H]1CC[C@@H]2CSCC[C@@H]21 | 0.134 |
| CN(c1cccc2c1CC2)[C@@H]1CC[C@H]2CSCC[C@H]21 | 0.151 |

C15H16N2:

| isomer | ΔH relative to the lowest isomer listed (eV) |
| --- | --- |
| NCc1cccc(/C=C/c2ccc(N)cc2)c1 | 0.000 |
| NCc1cccc(/C=C\c2ccc(N)cc2)c1 | 0.086 |